# Calculated tautomeric equilibria (gas phase, 298.15 K, ±0.014 to 0.03 eV)

tautomer A                   tautomer B                   ΔH (A to B) (eV)  ΔG (A to B) (eV)
CC(C)c1cccc(NC(O)=CC2CC2)c1  CC(C)c1cccc(NC(=O)CC2CC2)c1  -0.996            -1.006
CC(C)c1cccc(N=C(O)CC2CC2)c1  CC(C)c1cccc(NC(=O)CC2CC2)c1  -0.498            -0.496
OCC=C(O)CF                   O=C(CF)CCO                   -0.421            -0.416
OCCC(O)=CF                   O=C(CF)CCO                   -0.445            -0.451
OC=COc1cccc(C(F)(F)F)c1      O=CCOc1cccc(C(F)(F)F)c1      -0.215            -0.247
OB(O)c1ccc[nH]c1=S           OB(O)c1cccnc1S               0.198             0.170
CS(=O)(=O)N1CC(Cl)C=C1O      CS(=O)(=O)N1CC(Cl)CC1=O      -0.671            -0.681
COC(O)=COC=CSC               COC(=O)COC=CSC               -1.136            -1.095
NCc1cc2[nH]nnc2cc1C(N)=O     NCc1cc2n[nH]nc2cc1C(N)=O     -0.006            0.002
N=C(O)c1cc2n[nH]nc2cc1CN     NCc1cc2n[nH]nc2cc1C(N)=O     -0.482            -0.501
NCc1cc2nn[nH]c2cc1C(N)=O     NCc1cc2n[nH]nc2cc1C(N)=O     0.047             0.050
N=C(O)c1cc2nn[nH]c2cc1CN     NCc1cc2n[nH]nc2cc1C(N)=O     -0.606            -0.584
C=C(C)C1C=C(O)N1             C=C(C)C1CC(=O)N1             -1.371            -1.375
C=C(C)C1CC(O)=N1             C=C(C)C1CC(=O)N1             -0.669            -0.686